**Geometry (computed, isolated molecules, Å, at the energy minimum)**

42
C14H22FNO3S
H -2.4235 2.3655 -1.3567
C -1.4452 1.6010 0.4344
O 0.9207 1.7494 0.1607
H -3.5304 3.5437 2.0271
C -2.6593 1.7229 -0.5128
C 2.3322 -2.0054 -0.0932
C -1.9103 2.3146 1.7249
H -4.4583 2.9463 -0.2262
C -3.7539 2.3496 0.3489
H 3.3419 -0.8447 -1.5575
O -1.1649 0.2494 0.8071
F 1.1491 -3.2827 1.5061
H -0.8876 -2.0602 1.3271
C 2.3084 -1.1125 -1.3325
H 2.8269 -3.7907 -1.2228
C -0.1382 -3.1299 -0.4562
H 4.2239 -2.8786 -0.6416
C -0.3851 -1.8816 0.3877
H -2.9322 0.7493 -0.9066
H 1.7596 -0.1907 -1.1645
H 2.9954 -1.7896 1.9735
H -1.1139 2.8800 2.2077
H -1.0795 4.2068 -0.1859
H -2.2503 1.5308 2.4116
H 1.9004 -1.6237 -2.1998
S -0.3064 -3.2484 -2.2309
H 3.8968 -0.8287 0.7961
H -4.3098 1.5639 0.8769
H 3.2955 -3.8749 0.4835
H 2.2768 -0.3238 1.2763
C 3.2216 -3.2193 -0.3819
C -0.2792 3.6370 -0.6565
H -0.4145 -1.9339 -2.4597
O -0.6525 -0.2094 -1.3338
H -0.5432 -4.0202 0.0056
C 0.9800 -2.5517 0.3390
N -2.9778 3.1882 1.2591
C -0.1502 2.2734 -0.0368
C 2.9053 -1.1904 1.0699
C -0.7123 -0.5533 -0.1777
H -0.5294 3.5215 -1.7118
H 0.6735 4.1512 -0.5777

Structure: CC(=O)[C@]1(OC(=O)[C@H]2[C@@H](S)[C@@]2(F)C(C)(C)C)CCNC1

42
C14H22FNO3S
H -4.3463 -1.1482 1.8826
H 2.1910 -1.2000 -0.7681
C 2.6294 0.0636 -3.2671
H -3.2021 -1.6591 0.6322
C -0.1154 -1.6383 -2.6808
H 3.1561 0.2719 -0.6733
C -3.4537 -0.8643 1.3344
C 2.1470 -0.1155 -0.8176
C 0.5506 0.9917 3.4350
C 0.1800 -0.2548 2.6118
H -2.4359 1.8384 2.4528
H -1.7856 -0.3988 -1.9699
C 1.4576 1.9140 -2.0466
S 0.9430 -3.0201 -2.2735
C -0.8014 -0.7375 -1.6689
H 2.8328 -1.0066 -3.2983
H -0.9267 2.2618 1.6299
C 1.6269 0.3951 -2.1601
C -2.3211 -0.6876 2.3110
H -3.6279 0.0461 0.7626
H 0.9528 -0.5501 1.9079
H 3.5691 0.5840 -3.0806
O -2.3899 -1.0805 3.4544
N -0.6935 1.7379 3.6371
H 1.0151 0.7521 4.3878
H 1.1977 2.3631 -3.0019
H 2.3951 2.3511 -1.7024
H -1.2389 1.2689 4.3518
O -1.0018 0.2108 0.4479
C -1.3780 1.5958 2.3680
C -0.7413 -0.9398 -0.1931
H 0.3334 -3.3445 -1.1280
H -0.0289 -1.0997 3.2626
C 0.2825 -0.1947 -2.5558
H 1.2367 1.6285 2.8736
H 1.5363 0.2610 0.0016
C -1.1139 0.1397 1.8854
H 0.6795 2.1621 -1.3233
H -0.7209 -1.8210 -3.5573
F -0.2598 0.5400 -3.5944
O -0.5833 -1.9940 0.3707
H 2.2533 0.3776 -4.2400

Structure: CC(=O)[C@]1(OC(=O)[C@@H]2[C@H](S)[C@]2(F)C(C)(C)C)CCNC1

42
C14H22FNO3S
H -4.0947 -0.3650 -1.7430
H 0.6922 2.5527 -0.2342
C 1.2992 2.0789 2.8721
H 2.1681 2.5812 3.3012
H -0.6218 2.5549 2.4857
C -2.3279 -1.6037 -1.6576
H 1.0108 1.2478 3.5115
C -2.5770 -2.2758 -3.0091
N 0.2302 3.0526 2.7184
C 0.6591 3.8280 1.5493
H 3.2256 -0.9064 0.8284
F -0.3567 -0.6172 -2.5402
S 1.6931 -2.7594 -1.7376
H 1.3725 4.5791 1.8890
H -2.8536 0.2416 -0.6420
O 3.9953 1.9664 1.2629
H 2.7676 -0.6690 2.5116
C 0.8430 -0.0488 -0.0383
C 1.6650 1.6122 1.4452
C 0.1271 -2.3813 -0.9859
C 1.3494 2.8414 0.5822
H -0.1869 4.3438 1.1020
H 4.4555 -0.3898 1.9949
C 3.1179 1.1477 1.4139
C 3.4111 -0.2987 1.7140
H -2.0704 -3.2402 -3.0612
H 2.2645 3.2425 0.1558
C -0.8326 -1.3826 -1.5139
H 1.9705 -1.5100 -2.1293
H -2.6480 0.4159 -2.3893
H -2.2173 -1.6564 -3.8278
H -0.7823 -1.2476 0.7083
H -3.6454 -2.4430 -3.1467
C -0.1743 -1.1130 -0.1727
H -2.4507 -3.4942 -0.5727
O 0.7468 0.5246 1.1783
C -3.0204 -0.2418 -1.6062
H -0.3009 -3.2762 -0.5581
C -2.8835 -2.4944 -0.5494
O 1.6682 0.2719 -0.8572
H -3.9581 -2.6016 -0.6939
H -2.7302 -2.0670 0.4414

Structure: CC(=O)[C@]1(OC(=O)[C@@H]2[C@H](S)[C@@]2(F)C(C)(C)C)CCNC1

36
C12H15NO5S3
O -1.4901 -0.3045 0.3445
O 2.0119 -5.9291 -0.7973
C -0.7146 2.3748 -2.4540
C 0.7131 3.2033 0.0856
H 1.2679 -6.7501 1.8260
H -0.9807 -2.9786 0.3949
S 2.4247 -2.8409 -0.6774
H 0.2409 4.1648 0.2988
H -2.5725 2.7209 2.7316
C -0.9983 2.0918 1.4617
C -0.3247 -0.2309 0.0366
O -0.3711 1.5910 2.3643
C -2.3274 2.7569 1.6751
H -3.0920 2.2384 1.0975
N 1.7773 -1.3494 -0.5612
H -1.8730 3.3075 -0.9175
H -2.3013 3.7925 1.3345
C 1.5038 3.2961 -1.2104
H -2.1326 1.5670 -1.0519
H -1.4647 2.5311 -3.2272
H 1.3817 2.9575 0.9121
C 0.5194 -1.4407 -0.1564
H 0.5378 -5.1862 2.2916
C -1.3764 2.3511 -1.0830
O -0.4189 -5.7982 -0.2528
C 0.0235 -2.7449 0.0808
C 1.2982 -5.6714 1.6864
H -0.2112 1.4303 -2.6618
O 0.3494 0.8965 -0.1660
S 0.9334 -5.4028 -0.0180
H 2.0167 2.3563 -1.4106
C 1.0149 -3.6551 -0.1705
S 0.4673 3.7285 -2.6240
H 2.2532 4.0822 -1.1350
H 2.2901 -5.2855 1.9035
C -0.3759 2.1297 0.0493

Structure: CC(=O)C1(OC(=O)c2cc(S(C)(=O)=O)sn2)CCSCC1

46
C12H27N3O2SSi
H -2.8112 0.9753 -2.9124
H -1.0867 -2.0083 -1.0520
O -1.3736 -0.6044 2.3274
C 1.7317 -2.1682 -1.9186
H 2.0402 -2.0455 -2.9556
H 0.7925 -2.7164 -1.8989
Si -1.9281 0.3406 -0.6705
N 0.5082 2.6393 1.8489
H 2.6611 1.4457 0.0381
H -2.9205 -1.4389 -3.0142
H 2.1258 -0.2019 2.1526
H 0.0336 -3.0590 1.6179
H 2.0459 1.9540 3.0723
N 2.8106 1.3356 -0.9590
S -3.3386 -2.0998 -1.9296
H -2.3326 -1.9340 0.1794
H 1.3745 -2.2743 2.4164
H -1.3847 1.8144 1.8961
H 3.6770 1.7990 -1.1964
C -3.4590 0.9457 0.2023
H 3.3419 -0.1997 -2.2429
H -0.1449 -2.5732 3.3169
H 3.5853 -0.6306 -0.5507
C 0.5098 -0.1432 0.9119
H -1.0977 2.9183 0.5598
H 0.8607 -0.2065 -1.7959
H -4.3404 0.5484 -0.3035
H -3.5296 2.0339 0.1941
C -0.3370 0.9220 0.2084
C 1.1605 1.5769 2.5637
C -0.6557 2.1104 1.1440
H -3.4722 0.6083 1.2381
C 1.5840 -0.8153 -1.2486
H -1.0780 0.6360 -3.0006
H 1.1567 3.0331 1.1766
H -1.6470 2.1535 -2.3166
N 1.5996 0.5060 1.6516
C -0.3043 -0.9923 1.9056
C 2.9237 -0.0917 -1.2408
H 0.4549 1.2146 3.3202
C -2.0326 -1.5379 -0.7925
O 1.0738 -1.1221 0.0573
H 0.3112 1.3306 -0.5726
H 2.4840 -2.7620 -1.3994
C 0.2892 -2.3016 2.3591
C -1.8621 1.0851 -2.3874

Structure: CC(=O)[C@]1(O[C@H](C)CN)NCNC[C@@H]1[Si](C)(C)CS

46
C12H27N3O2SSi
C -2.0017 1.2575 0.6495
H -0.3139 -4.5011 -0.1790
H 1.6023 -1.8418 0.1998
H 0.8535 1.1508 3.4799
H 2.7570 -0.8106 1.0722
H -3.7065 1.7431 -0.5211
O -2.5440 1.4791 1.7070
S 0.4421 -1.4506 -3.0716
C 0.3367 1.3003 -0.3202
C -3.0565 -1.8124 -0.2163
H 0.6586 -0.3863 1.7708
C -1.8084 -1.6242 0.6208
C 0.7213 2.5628 0.4661
H -0.1741 3.1808 0.6462
H -2.7973 -2.1848 -1.2046
C -1.0666 -2.9235 0.8800
N 1.3513 2.1498 1.7159
N -0.1172 0.2556 1.8880
H -1.7260 -3.5730 1.4587
Si 1.8951 0.3705 -0.9216
H -0.0610 -3.0661 -0.9010
H 3.2358 -1.6158 -0.4196
H 3.1316 2.4228 -1.6265
N -0.7346 -3.6021 -0.3664
H -0.4915 2.0746 2.7877
C -2.6311 1.6754 -0.6587
O -0.9017 -0.7302 -0.0793
H -3.6054 -0.8775 -0.3128
C 0.3722 1.4485 2.5503
C 1.6409 -0.1327 -2.7191
H 1.4049 0.7482 -3.3199
H -0.4582 -1.1220 -2.1367
H -2.2572 2.6644 -0.9286
H -2.3911 0.9872 -1.4658
C 3.3300 1.5708 -0.9739
H 1.4206 3.1697 -0.1053
H -3.7121 -2.5426 0.2579
H 4.2168 1.0639 -1.3588
C 2.4059 -1.1161 0.0850
H 1.6958 2.9614 2.2141
H 3.5586 1.9449 0.0237
C -0.6456 0.5073 0.5573
H -2.0489 -1.1767 1.5850
H 2.5984 -0.5110 -3.0849
H -0.1995 -2.6963 1.5116
H -0.1792 1.6080 -1.2356

Structure: CC(=O)[C@]1(O[C@@H](C)CN)NCNC[C@H]1[Si](C)(C)CS